# Acidities of CC(=O)OC=CBr, calculated (gas phase, 298.15 K, ±1.8 kJ/mol)

ion formed	atom	deprotonation enthalpy (kJ/mol)
[CH2-]C(=O)OC=CBr	C	1492.8